Vibrations (computed, isolated molecules, harmonic)

**O=C(OC[C@H](O)[C@H]1NCC[C@@H]2CNCNC[C@@H]21)C1CCCCCC1, C18H33N3O3**

Vibrational wavenumbers, cm⁻¹: 16, 25, 31, 40, 58, 89, 98, 110, 125, 136, 166, 177, 183, 194, 235, 239, 259, 271, 285, 290, 301, 312, 329, 346, 354, 380, 396, 406, 446, 486, 492, 528, 542, 561, 566, 576, 608, 625, 666, 673, 718, 739, 758, 763, 782, 815, 829, 851, 857, 872, 874, 903, 906, 925, 937, 947, 963, 977, 978, 988, 1020, 1021, 1032, 1038, 1040, 1052, 1058, 1061, 1086, 1101, 1106, 1132, 1143, 1147, 1154, 1172, 1177, 1179, 1184, 1186, 1206, 1217, 1231, 1233, 1243, 1245, 1257, 1260, 1273, 1284, 1287, 1299, 1314, 1319, 1322, 1328, 1339, 1343, 1361, 1361, 1365, 1367, 1376, 1378, 1388, 1390, 1394, 1399, 1402, 1407, 1410, 1413, 1419, 1425, 1429, 1444, 1477, 1479, 1480, 1489, 1490, 1493, 1497, 1500, 1503, 1508, 1513, 1519, 1524, 1526, 1528, 1786, 2950, 2966, 2971, 2975, 2999, 3010, 3011, 3018, 3023, 3029, 3032, 3037, 3038, 3042, 3044, 3047, 3059, 3060, 3065, 3067, 3071, 3075, 3080, 3086, 3086, 3088, 3092, 3100, 3122, 3506, 3556, 3559, 3736
Zero-point energy: 14.080 eV
Entropy at 298.15 K (vibrations below 60 cm^-1 counted as 60): 659.9 J/(mol K)
Rotational constants (GHz): 0.480, 0.118, 0.113

**O=C(OC[C@H](O)c1ncc[nH]1)[C@H]1CC[C@H](C(F)(F)F)[C@H]1C(F)(F)F, C13H14F6N2O3**

Vibrational wavenumbers, cm⁻¹: 16, 17, 27, 41, 57, 65, 69, 81, 109, 122, 131, 161, 177, 198, 213, 252, 272, 275, 294, 316, 335, 349, 407, 451, 454, 468, 498, 520, 534, 543, 559, 577, 592, 602, 641, 663, 680, 700, 709, 744, 750, 796, 823, 828, 861, 873, 900, 909, 932, 936, 955, 968, 1000, 1009, 1043, 1047, 1092, 1096, 1108, 1134, 1138, 1146, 1153, 1160, 1183, 1204, 1207, 1224, 1236, 1250, 1274, 1279, 1280, 1296, 1301, 1307, 1323, 1328, 1339, 1350, 1375, 1389, 1398, 1402, 1425, 1448, 1455, 1490, 1503, 1503, 1519, 1522, 1590, 1771, 3008, 3062, 3073, 3080, 3087, 3103, 3110, 3131, 3143, 3168, 3262, 3290, 3667, 3699
Zero-point energy: 7.664 eV
Entropy at 298.15 K (vibrations below 60 cm^-1 counted as 60): 648.1 J/(mol K)
Rotational constants (GHz): 0.541, 0.097, 0.096

**O=C(OC[C@H](O)c1ncc[nH]1)[C@H]1CC[C@@H](C(F)(F)F)[C@H]1C(F)(F)F, C13H14F6N2O3**

Vibrational wavenumbers, cm⁻¹: 17, 24, 29, 47, 61, 81, 83, 104, 107, 130, 138, 140, 176, 192, 206, 238, 268, 271, 292, 314, 330, 350, 402, 453, 460, 469, 499, 504, 537, 549, 561, 568, 588, 600, 633, 662, 700, 708, 727, 744, 754, 787, 810, 824, 849, 868, 872, 915, 932, 936, 961, 972, 1000, 1019, 1028, 1052, 1091, 1106, 1112, 1127, 1133, 1144, 1154, 1173, 1182, 1190, 1215, 1221, 1242, 1249, 1274, 1279, 1284, 1290, 1306, 1310, 1314, 1326, 1338, 1350, 1374, 1389, 1400, 1417, 1426, 1450, 1456, 1489, 1503, 1505, 1521, 1527, 1590, 1774, 3007, 3054, 3064, 3080, 3087, 3094, 3113, 3132, 3149, 3167, 3262, 3290, 3669, 3694
Zero-point energy: 7.665 eV
Entropy at 298.15 K (vibrations below 60 cm^-1 counted as 60): 643.9 J/(mol K)
Rotational constants (GHz): 0.674, 0.094, 0.091

**O=C(OC[C@H](O)c1ncc[nH]1)[C@@H]1CC[C@H](C(F)(F)F)[C@H]1C(F)(F)F, C13H14F6N2O3**

Vibrational wavenumbers, cm⁻¹: 19, 21, 42, 55, 58, 69, 71, 86, 107, 132, 158, 173, 190, 211, 227, 255, 263, 280, 305, 319, 349, 359, 369, 435, 483, 488, 514, 542, 565, 576, 579, 585, 605, 618, 639, 668, 679, 686, 693, 730, 747, 786, 811, 846, 874, 876, 892, 910, 927, 936, 954, 970, 980, 988, 1014, 1067, 1074, 1087, 1093, 1130, 1135, 1143, 1150, 1157, 1180, 1200, 1201, 1222, 1232, 1268, 1271, 1271, 1288, 1299, 1305, 1309, 1316, 1327, 1350, 1353, 1354, 1368, 1404, 1407, 1423, 1453, 1462, 1482, 1492, 1500, 1510, 1514, 1584, 1759, 3044, 3066, 3073, 3082, 3083, 3089, 3111, 3134, 3151, 3164, 3259, 3288, 3661, 3686
Zero-point energy: 7.671 eV
Entropy at 298.15 K (vibrations below 60 cm^-1 counted as 60): 638.0 J/(mol K)
Rotational constants (GHz): 0.378, 0.189, 0.160

**O=C(OC[C@]12CCCC[C@H]1CC2)c1nc[nH]n1, C12H17N3O2**

Vibrational wavenumbers, cm⁻¹: 23, 32, 40, 82, 125, 156, 177, 189, 226, 268, 290, 336, 359, 366, 379, 438, 470, 491, 553, 579, 611, 628, 678, 689, 708, 771, 797, 816, 822, 853, 873, 890, 900, 915, 939, 957, 972, 982, 996, 1005, 1026, 1060, 1071, 1091, 1104, 1112, 1147, 1170, 1176, 1188, 1202, 1211, 1236, 1255, 1265, 1270, 1290, 1307, 1310, 1331, 1349, 1361, 1377, 1382, 1385, 1390, 1401, 1412, 1475, 1480, 1485, 1486, 1492, 1496, 1500, 1506, 1514, 1537, 1799, 3017, 3018, 3024, 3025, 3053, 3058, 3060, 3066, 3067, 3068, 3077, 3082, 3110, 3126, 3126, 3272, 3669
Zero-point energy: 7.870 eV
Entropy at 298.15 K (vibrations below 60 cm^-1 counted as 60): 503.9 J/(mol K)
Rotational constants (GHz): 1.055, 0.265, 0.253